Enthalpies of isomers of C7H12N2O4, computed (gas phase, 298.15 K, ±2 kJ/mol)

isomer,relative enthalpy (kJ/mol)
CN(CC(N)=O)C(=O)CCC(=O)O,0.0
CC(=O)NCC(=O)N(C)CC(=O)O,30.4
COC(=O)CN(C)C(=O)CC(N)=O,53.9
CO/C(C[N+](=O)[O-])=N/CCC(C)=O,465.2